## Heats of reaction (computed, isolated molecules, 298.15 K, ±2 kJ/mol)

{"reaction": "C=C(CC(=O)O)C1CC1 ⇌ C=C(C)C1CC1 + O=C=O", "type": "loss of carbon dioxide", "reaction_enthalpy_kj_per_mol": -32.5}
{"reaction": "C=C(CC(=O)O)C1CC1 + Br ⇌ CC(Br)(CC(=O)O)C1CC1", "type": "addition of hydrogen bromide to the C=C bond", "reaction_enthalpy_kj_per_mol": -72.2}
{"reaction": "C=C(CC(=O)O)C1CC1 + [H][H] ⇌ CC(CC(=O)O)C1CC1", "type": "hydrogenation of the C=C bond", "reaction_enthalpy_kj_per_mol": -125.8}
{"reaction": "C=C(CC(=O)O)C1CC1 + ClCl ⇌ C=C(C1CC1)C(Cl)C(=O)O + Cl", "type": "chlorination of a saturated carbon", "reaction_enthalpy_kj_per_mol": -102.9}
{"reaction": "C=C(CC(=O)O)C1CC1 + BrBr ⇌ O=C(O)CC(Br)(CBr)C1CC1", "type": "addition of bromine to the C=C bond", "reaction_enthalpy_kj_per_mol": -118.7}
{"reaction": "C=C(CC(=O)O)C1CC1 + [H][H] ⇌ C=C(CCC)CC(=O)O", "type": "opening of the three-membered ring with hydrogen", "reaction_enthalpy_kj_per_mol": -149.9}
{"reaction": "C=C(CC(=O)O)C1CC1 + C=CC=C ⇌ O=C(O)CC1(C2CC2)CC=CCC1", "type": "Diels-Alder reaction with 1,3-butadiene", "reaction_enthalpy_kj_per_mol": -159.7}
{"reaction": "C=C(CC(=O)O)C1CC1 + CO ⇌ C=C(CC(=O)OC)C1CC1 + O", "type": "esterification with methanol", "reaction_enthalpy_kj_per_mol": -20.5}
{"reaction": "C=C(CC)C1CC1 + Br ⇌ CCC(CBr)C1CC1", "type": "addition of hydrogen bromide to the C=C bond", "reaction_enthalpy_kj_per_mol": -66.8}
{"reaction": "C=C(CC)C1CC1 + ClCl ⇌ C=C(CC)C1(Cl)CC1 + Cl", "type": "chlorination of a saturated carbon", "reaction_enthalpy_kj_per_mol": -123.1}
{"reaction": "C=C(CC)C1CC1 + BrBr ⇌ CCC(Br)(CBr)C1CC1", "type": "addition of bromine to the C=C bond", "reaction_enthalpy_kj_per_mol": -124.9}
{"reaction": "C=C(CC)C1CC1 + O ⇌ CCC(C)(O)C1CC1", "type": "addition of water to the C=C bond", "reaction_enthalpy_kj_per_mol": -53.2}
{"reaction": "C=C(CC)C1CC1 + C ⇌ C=C(C)C1CC1 + CC", "type": "exchange of groups with methane", "reaction_enthalpy_kj_per_mol": 9.3}
{"reaction": "C=C(CC)C1CC1 + Cl ⇌ CCC(C)(Cl)C1CC1", "type": "addition of hydrogen chloride to the C=C bond", "reaction_enthalpy_kj_per_mol": -74.0}
{"reaction": "C=C(CC)C1CC1 + [H][H] ⇌ C=C(CC)C(C)C", "type": "opening of the three-membered ring with hydrogen", "reaction_enthalpy_kj_per_mol": -151.7}
{"reaction": "C=C(CC)C1CC1 + ClCl ⇌ C=C(CC)C1CC1Cl + Cl", "type": "chlorination of a saturated carbon", "reaction_enthalpy_kj_per_mol": -119.1}
{"reaction": "C=C(CCO)C1CC1 + Cl ⇌ OCCC(CCl)C1CC1", "type": "addition of hydrogen chloride to the C=C bond", "reaction_enthalpy_kj_per_mol": -54.5}
{"reaction": "C=C(CCO)C1CC1 + [H][H] ⇌ C=C(CCC)CCO", "type": "opening of the three-membered ring with hydrogen", "reaction_enthalpy_kj_per_mol": -146.8}
{"reaction": "C=C(CCO)C1CC1 + O ⇌ OCCC(CO)C1CC1", "type": "addition of water to the C=C bond", "reaction_enthalpy_kj_per_mol": -28.6}
{"reaction": "C=C(CCO)C1CC1 + C ⇌ C=CC1CC1 + CCCO", "type": "exchange of groups with methane", "reaction_enthalpy_kj_per_mol": 30.6}
{"reaction": "C=C(CCO)C1CC1 + [H][H] ⇌ C=C(CCO)C(C)C", "type": "opening of the three-membered ring with hydrogen", "reaction_enthalpy_kj_per_mol": -152.7}
{"reaction": "C=C(CCO)C1CC1 ⇌ C=C(CC=O)C1CC1 + [H][H]", "type": "loss of hydrogen from the alcohol", "reaction_enthalpy_kj_per_mol": 76.5}
{"reaction": "C=C(CCO)C1CC1 + [H][H] ⇌ CC(CCO)C1CC1", "type": "hydrogenation of the C=C bond", "reaction_enthalpy_kj_per_mol": -115.7}
{"reaction": "C=C(CCO)C1CC1 + O ⇌ CC(O)(CCO)C1CC1", "type": "addition of water to the C=C bond", "reaction_enthalpy_kj_per_mol": -51.7}
{"reaction": "C=C(CF)C1CC1 + ClCl ⇌ C=C(CF)C1(Cl)CC1 + Cl", "type": "chlorination of a saturated carbon", "reaction_enthalpy_kj_per_mol": -120.3}
{"reaction": "C=C(CF)C1CC1 + O ⇌ OCC(CF)C1CC1", "type": "addition of water to the C=C bond", "reaction_enthalpy_kj_per_mol": -33.9}
{"reaction": "C=C(CF)C1CC1 + O ⇌ CC(O)(CF)C1CC1", "type": "addition of water to the C=C bond", "reaction_enthalpy_kj_per_mol": -62.8}
{"reaction": "C=C(CF)C1CC1 + C=CC=C ⇌ FCC1(C2CC2)CC=CCC1", "type": "Diels-Alder reaction with 1,3-butadiene", "reaction_enthalpy_kj_per_mol": -163.3}
{"reaction": "C=C(CF)C1CC1 + Cl ⇌ FCC(CCl)C1CC1", "type": "addition of hydrogen chloride to the C=C bond", "reaction_enthalpy_kj_per_mol": -61.6}
{"reaction": "C=C(CF)C1CC1 + Br ⇌ CC(Br)(CF)C1CC1", "type": "addition of hydrogen bromide to the C=C bond", "reaction_enthalpy_kj_per_mol": -82.3}
{"reaction": "C=C(CF)C1CC1 + Br ⇌ FCC(CBr)C1CC1", "type": "addition of hydrogen bromide to the C=C bond", "reaction_enthalpy_kj_per_mol": -66.3}
{"reaction": "C=C(CF)C1CC1 + C ⇌ C=C(C)C1CC1 + CF", "type": "exchange of groups with methane", "reaction_enthalpy_kj_per_mol": 18.4}